**Electron affinities of radicals, calculated (isolated molecules, 298.15 K, ±0.02 eV)**

radical	anion	electron affinity (eV)
ClC1=NC=N[N]1	Clc1ncn[n-]1	3.670
ClC1=NN=C(CSC23NCCC2CNCS3)[N]1	Clc1nnc(CSC23NCCC2CNCS3)[n-]1	3.766